Electron affinities of radicals, computed (gas phase, 298.15 K, from a machine-learned potential, ±0.5 kcal/mol)

radical	anion	electron affinity (kcal/mol)
CSC1CO[C](S(C)(=O)=O)C1	CSC1CO[C-](S(C)(=O)=O)C1	39.9
CSC1COC(O[O])C1	CSC1COC(O[O-])C1	41.3
[CH2]C(=O)OC1CC(SC)CO1	[CH2-]C(=O)OC1CC(SC)CO1	46.8
[CH2]S(=O)(=O)C1CC(SC)CO1	[CH2-]S(=O)(=O)C1CC(SC)CO1	55.8